## Tautomeric equilibria, computed (isolated molecules, 298.15 K, ±0.03 eV)

tautomer A,tautomer B,ΔH (A to B) (eV),ΔG (A to B) (eV),B at equilibrium (%)
CC(O)=CC1C(=O)NC(O)=C1OC(F)(F)F,CC(=O)CC1C(=O)NC(=O)C1OC(F)(F)F,-1.422,-1.420,>99
CC(O)=CC1C(O)=NC(=O)C1OC(F)(F)F,CC(=O)CC1C(=O)NC(=O)C1OC(F)(F)F,-1.251,-1.262,>99
CC(O)=Cc1c(O)[nH]c(O)c1OC(F)(F)F,CC(=O)CC1C(=O)NC(=O)C1OC(F)(F)F,-1.752,-1.731,>99
CC(=O)CC1=C(O)NC(=O)C1OC(F)(F)F,CC(=O)CC1C(=O)NC(=O)C1OC(F)(F)F,-0.820,-0.814,>99
C=C(O)CC1C(=O)N=C(O)C1c1cccs1,CC(=O)CC1C(=O)NC(=O)C1c1cccs1,-1.224,-1.265,>99
C=C(O)CC1C(O)=NC(=O)C1c1cccs1,CC(=O)CC1C(=O)NC(=O)C1c1cccs1,-1.259,-1.274,>99
CC(=O)CC1C(O)=NC(=O)C1c1cccs1,CC(=O)CC1C(=O)NC(=O)C1c1cccs1,-0.728,-0.746,>99
CC(=O)CC1C(=O)NC(O)=C1c1cccs1,CC(=O)CC1C(=O)NC(=O)C1c1cccs1,-0.771,-0.760,>99
C=C(O)CC1CC(=O)N=C1O,CC(=O)CC1CC(=O)NC1=O,-1.256,-1.268,>99
CC(=O)CC1C=C(O)NC1=O,CC(=O)CC1CC(=O)NC1=O,-1.057,-1.020,>99
C=C(O)CC1CC(=O)NC1=O,CC(=O)CC1CC(=O)NC1=O,-0.511,-0.548,>99
CC(=O)CC1=C(O)NC(=O)C1,CC(=O)CC1CC(=O)NC1=O,-0.875,-0.869,>99